**Bond lengths and angles (calculated, isolated molecules, atoms numbered as in the SMILES, hydrogens last)**

Cc1ccc([C@H]2C[C@@H]2[N+](=O)[O-])cc1

bond,length (Å)
C1-C2,1.502
C2:C3,1.396
C3:C4,1.388
C4:C5,1.395
C5-C6,1.490
C6-C7,1.494
C7-C8,1.500
C8-N9,1.462
N9=O10,1.222
N9-O11,1.223
C5:C12,1.391
C12:C13,1.391
C13:C2,1.392
C8-C6,1.506

angle,value (degrees)
C1-C2-C3,120.8
C1-C2-C13,121.0
C3-C2-C13,118.1
C2-C3-C4,121.0
C3-C4-C5,120.6
C4-C5-C6,120.0
C4-C5-C12,118.6
C6-C5-C12,121.4
C5-C6-C7,121.6
C5-C6-C8,118.3
C7-C6-C8,60.0
C6-C7-C8,60.4
C7-C8-N9,117.5
C7-C8-C6,59.6

C=CCC(=O)/C=C(/O)c1ccc(F)cc1

bond,length (Å)
C1=C2,1.332
C2-C3,1.500
C3-C4,1.524
C4=O5,1.218
C4-C6,1.468
C6=C7,1.347
C7-O8,1.360
C7-C9,1.476
C9:C10,1.397
C10:C11,1.390
C11:C12,1.382
C12-F13,1.341
C12:C14,1.385
C14:C15,1.386
C15:C9,1.395

angle,value (degrees)
C1-C2-C3,124.4
C2-C3-C4,109.5
C3-C4-O5,120.3
C3-C4-C6,114.6
O5-C4-C6,125.1
C4-C6-C7,126.3
C6-C7-O8,116.9
C6-C7-C9,128.2
O8-C7-C9,114.8
C7-C9-C10,119.3
C7-C9-C15,121.2
C10-C9-C15,119.4
C9-C10-C11,120.7
C10-C11-C12,118.2

NC(=O)CC(=O)CC(=O)OO

bond,length (Å)
N1-C2,1.353
C2=O3,1.218
C2-C4,1.515
C4-C5,1.516
C5=O6,1.208
C5-C7,1.519
C7-C8,1.499
C8=O9,1.209
C8-O10,1.339
O10-O11,1.437

angle,value (degrees)
N1-C2-O3,122.5
N1-C2-C4,115.2
O3-C2-C4,122.3
C2-C4-C5,113.4
C4-C5-O6,120.3
C4-C5-C7,120.1
O6-C5-C7,119.6
C5-C7-C8,114.7
C7-C8-O9,126.9
C7-C8-O10,110.5
O9-C8-O10,122.5
C8-O10-O11,110.5

NS(=O)(=O)CCCCC1CCCCCCC1

bond,length (Å)
N1-S2,1.652
S2=O3,1.429
S2=O4,1.430
S2-C5,1.773
C5-C6,1.524
C6-C7,1.526
C7-C8,1.523
C8-C9,1.531
C9-C10,1.534
C10-C11,1.524
C11-C12,1.525
C12-C13,1.533
C13-C14,1.536
C14-C15,1.531
C15-C16,1.530
C16-C9,1.540

angle,value (degrees)
N1-S2-O3,107.4
N1-S2-O4,107.1
N1-S2-C5,104.2
O3-S2-O4,121.6
O3-S2-C5,106.8
O4-S2-C5,108.5
S2-C5-C6,115.4
C5-C6-C7,116.3
C6-C7-C8,113.6
C7-C8-C9,113.9
C8-C9-C10,108.5
C8-C9-C16,111.4
C10-C9-C16,113.0
C9-C10-C11,117.5

CO/C(COC(C)=O)=N\O

bond,length (Å)
C1-O2,1.434
O2-C3,1.341
C3-C4,1.490
C4-O5,1.434
O5-C6,1.348
C6-C7,1.499
C6=O8,1.203
C3=N9,1.278
N9-O10,1.405

angle,value (degrees)
C1-O2-C3,119.2
O2-C3-C4,113.4
O2-C3-N9,129.9
C4-C3-N9,116.6
C3-C4-O5,107.2
C4-O5-C6,114.4
O5-C6-C7,110.9
O5-C6-O8,123.2
C7-C6-O8,125.9
C3-N9-O10,112.7